**Conformers, calculated (isolated molecules, atoms numbered as in the SMILES, hydrogens last, ±0.004 eV)**

CC(=O)[C@@](C)(N)[C@@H]1CNC[C@@H](P(C)C)[C@@](F)(C#N)[C@@H](N)C1

| conformer | shape | relative energy (eV) |
| --- | --- | --- |
| 1 | C1-C2-C4-C5 63°; C2-C4-N6-H28 -99°; C2-C4-C7-C8 -62°; C10-C11-P12-C13 55°; C15-C19-N20-H44 173°; hydrogen bond N6-H···O3 2.17 Å | 0.000 |
| 2 | C1-C2-C4-C5 56°; C2-C4-N6-H28 32°; C2-C4-C7-C8 -53°; C10-C11-P12-C13 177°; C15-C19-N20-H44 -55° | 0.071 |
| 3 | C1-C2-C4-C5 -36°; C2-C4-N6-H28 -61°; C2-C4-C7-C8 -172°; C10-C11-P12-C13 -62°; C15-C19-N20-H44 168°; hydrogen bond N20-H···O3 2.17 Å | 0.075 |
| 4 | C1-C2-C4-C5 56°; C2-C4-N6-H28 26°; C2-C4-C7-C8 -52°; C10-C11-P12-C13 96°; C15-C19-N20-H44 67° | 0.083 |
| 5 | C1-C2-C4-C5 63°; C2-C4-N6-H28 -91°; C2-C4-C7-C8 -63°; C10-C11-P12-C13 -156°; C15-C19-N20-H44 63° | 0.106 |

CC(=O)[C@@](C)(N)[C@@H]1CNC[C@@H](P(C)C)[C@](F)(C#N)[C@@H](N)C1

| conformer | shape | relative energy (eV) |
| --- | --- | --- |
| 1 | C1-C2-C4-C5 -88°; C2-C4-N6-H28 88°; C2-C4-C7-C8 -62°; C10-C11-P12-C13 36°; C15-C19-N20-H44 -54° | 0.000 |
| 2 | C1-C2-C4-C5 73°; C2-C4-N6-H28 -146°; C2-C4-C7-C8 -58°; C10-C11-P12-C13 36°; C15-C19-N20-H44 -58° | 0.024 |
| 3 | C1-C2-C4-C5 -89°; C2-C4-N6-H28 75°; C2-C4-C7-C8 76°; C10-C11-P12-C13 108°; C15-C19-N20-H44 -61°; hydrogen bond N20-H···N9 2.02 Å | 0.031 |
| 4 | C1-C2-C4-C5 64°; C2-C4-N6-H28 -111°; C2-C4-C7-C8 -60°; C10-C11-P12-C13 33°; C15-C19-N20-H44 170°; hydrogen bond N6-H···O3 2.10 Å | 0.034 |
| 5 | C1-C2-C4-C5 53°; C2-C4-N6-H28 15°; C2-C4-C7-C8 -53°; C10-C11-P12-C13 -153°; C15-C19-N20-H44 63°; hydrogen bond N6-H···O3 2.14 Å; hydrogen bond N20-H···N9 2.24 Å | 0.051 |

CC(=O)[C@@](C)(O)c1cn[nH]c1NS(=O)(=O)C#Cc1nnsn1

| conformer | shape | relative energy (eV) |
| --- | --- | --- |
| 1 | C1-C2-C4-C5 68°; C2-C4-O6-H29 -8°; C2-C4-C7-C8 75°; N10-C11-N12-S13 -62°; C11-N12-S13-O14 50°; hydrogen bond O6-H···O3 1.90 Å; hydrogen bond N12-H···O6 2.03 Å | 0.000 |
| 2 | C1-C2-C4-C5 70°; C2-C4-O6-H29 -12°; C2-C4-C7-C8 72°; N10-C11-N12-S13 50°; C11-N12-S13-O14 172°; hydrogen bond O6-H···O3 1.89 Å; hydrogen bond N10-H···O15 2.26 Å; hydrogen bond N12-H···O6 1.96 Å | 0.108 |
| 3 | C1-C2-C4-C5 70°; C2-C4-O6-H29 -13°; C2-C4-C7-C8 73°; N10-C11-N12-S13 50°; C11-N12-S13-O14 173°; hydrogen bond O6-H···O3 1.89 Å; hydrogen bond N10-H···O15 2.25 Å; hydrogen bond N12-H···O6 1.97 Å | 0.132 |
| 4 | C1-C2-C4-C5 71°; C2-C4-O6-H29 -13°; C2-C4-C7-C8 72°; N10-C11-N12-S13 53°; C11-N12-S13-O14 -52°; hydrogen bond O6-H···O3 1.89 Å; hydrogen bond N10-H···O14 2.27 Å; hydrogen bond N12-H···O6 1.98 Å | 0.136 |
| 5 | C1-C2-C4-C5 -171°; C2-C4-O6-H29 -81°; C2-C4-C7-C8 59°; N10-C11-N12-S13 -50°; C11-N12-S13-O14 50°; hydrogen bond N10-H···O14 2.26 Å; hydrogen bond N12-H···O6 2.01 Å | 0.283 |

CC(=O)[C@@](C)(O[C@@H]1CCC[C@](Br)(C(=O)O)C1)S(C)(=O)=O

| conformer | shape | relative energy (eV) |
| --- | --- | --- |
| 1 | C1-C2-C4-C5 -142°; C2-C4-O6-C7 -171°; C4-O6-C7-C8 -129°; C10-C11-C13-O14 12°; C11-C13-O15-H34 -178°; O6 on C7 equatorial; Br12 on C11 axial; C13 on C11 equatorial | 0.000 |
| 2 | C1-C2-C4-C5 27°; C2-C4-O6-C7 -65°; C4-O6-C7-C8 -109°; C10-C11-C13-O14 12°; C11-C13-O15-H34 -178°; O6 on C7 equatorial; Br12 on C11 axial; C13 on C11 equatorial | 0.050 |
| 3 | C1-C2-C4-C5 -134°; C2-C4-O6-C7 -163°; C4-O6-C7-C8 -136°; C10-C11-C13-O14 -135°; C11-C13-O15-H34 179°; O6 on C7 equatorial; Br12 on C11 axial; C13 on C11 equatorial | 0.095 |
| 4 | C1-C2-C4-C5 26°; C2-C4-O6-C7 -134°; C4-O6-C7-C8 -91°; C10-C11-C13-O14 12°; C11-C13-O15-H34 -179°; O6 on C7 equatorial; Br12 on C11 axial; C13 on C11 equatorial | 0.155 |
| 5 | C1-C2-C4-C5 64°; C2-C4-O6-C7 -70°; C4-O6-C7-C8 -107°; C10-C11-C13-O14 12°; C11-C13-O15-H34 -178°; O6 on C7 equatorial; Br12 on C11 axial; C13 on C11 equatorial | 0.173 |

CC(=O)[C@@](C)(Oc1nncs1)C(F)(F)F

| conformer | shape | relative energy (eV) |
| --- | --- | --- |
| 1 | C1-C2-C4-C5 -160°; C2-C4-O6-C7 -59°; C4-O6-C7-N8 10°; C2-C4-C12-F13 -179° | 0.000 |
| 2 | C1-C2-C4-C5 24°; C2-C4-O6-C7 -57°; C4-O6-C7-N8 -6°; C2-C4-C12-F13 61° | 0.027 |
| 3 | C1-C2-C4-C5 115°; C2-C4-O6-C7 43°; C4-O6-C7-N8 3°; C2-C4-C12-F13 -60° | 0.104 |
| 4 | C1-C2-C4-C5 -172°; C2-C4-O6-C7 -79°; C4-O6-C7-N8 -101°; C2-C4-C12-F13 175° | 0.220 |

CC(=O)[C@@](C)(Oc1noc(F)n1)[C@@H](C#N)C(F)(F)F

| conformer | shape | relative energy (eV) |
| --- | --- | --- |
| 1 | C1-C2-C4-C5 -68°; C2-C4-O6-C7 53°; C4-O6-C7-N8 0°; C2-C4-C13-C14 74°; C4-C13-C16-F17 -174° | 0.000 |
| 2 | C1-C2-C4-C5 -70°; C2-C4-O6-C7 51°; C4-O6-C7-N8 -174°; C2-C4-C13-C14 76°; C4-C13-C16-F17 -173° | 0.050 |
| 3 | C1-C2-C4-C5 -99°; C2-C4-O6-C7 -160°; C4-O6-C7-N8 150°; C2-C4-C13-C14 151°; C4-C13-C16-F17 165° | 0.055 |
| 4 | C1-C2-C4-C5 102°; C2-C4-O6-C7 55°; C4-O6-C7-N8 6°; C2-C4-C13-C14 74°; C4-C13-C16-F17 -55° | 0.066 |
| 5 | C1-C2-C4-C5 15°; C2-C4-O6-C7 -55°; C4-O6-C7-N8 180°; C2-C4-C13-C14 54°; C4-C13-C16-F17 51° | 0.087 |